**Enthalpies of isomers, calculated (isolated molecules, 298.15 K)**

**C11H13NO2 (±1 kJ/mol)**

isomer: ΔH relative to the lowest isomer listed (kJ/mol)
C#CC[C@@H](O)[C@@H](O)c1ccc(N)cc1: 3
C#CC[C@@H](O)[C@H](O)c1ccc(N)cc1: 0

**C15H12FN (±3 kJ/mol)**

Fc1ccc(C=C=CCc2ccncc2)cc1: 84
Fc1ccc(CC=C=Cc2ccncc2)cc1: 83
Fc1ccc([C@@H]2C=C(c3ccncc3)C2)cc1: 62
Nc1ccc(C=C=Cc2ccc(F)cc2)cc1: 43
Fc1ccc(/C=C/C=N/c2ccccc2)cc1: 0